Calculated bond dissociation enthalpy by substituent (gas phase, 298.15 K, machine-learned potential, ±0.5 kcal/mol):

substituent: molecule | product | bond dissociation enthalpy (kcal/mol)
vinyl: C=CCC(=O)c1cccc(S)c1 | [CH2]C=C + O=[C]c1cccc(S)c1 | 69.3
ethynyl: C#CCC(=O)c1cccc(S)c1 | C#C[CH2] + O=[C]c1cccc(S)c1 | 71.6
cyano: N#CCC(=O)c1cccc(S)c1 | [CH2]C#N + O=[C]c1cccc(S)c1 | 74.5
dimethylamino: CN(C)CC(=O)c1cccc(S)c1 | [CH2]N(C)C + O=[C]c1cccc(S)c1 | 75.0
formyl: O=CCC(=O)c1cccc(S)c1 | [CH2]C=O + O=[C]c1cccc(S)c1 | 75.8
mercapto: O=C(CS)c1cccc(S)c1 | O=[C]c1cccc(S)c1 + [CH2]S | 77.0
amino: NCC(=O)c1cccc(S)c1 | [CH2]N + O=[C]c1cccc(S)c1 | 77.7
methoxy: COCC(=O)c1cccc(S)c1 | [CH2]OC + O=[C]c1cccc(S)c1 | 78.6
methoxycarbonyl: COC(=O)CC(=O)c1cccc(S)c1 | [CH2]C(=O)OC + O=[C]c1cccc(S)c1 | 79.0
acetamido: CC(=O)NCC(=O)c1cccc(S)c1 | [CH2]NC(C)=O + O=[C]c1cccc(S)c1 | 79.6
nitro: O=C(C[N+](=O)[O-])c1cccc(S)c1 | O=[C]c1cccc(S)c1 + [CH2][N+](=O)[O-] | 80.0
cyclopropyl: O=C(CC1CC1)c1cccc(S)c1 | O=[C]c1cccc(S)c1 + [CH2]C1CC1 | 81.3
acetoxy: CC(=O)OCC(=O)c1cccc(S)c1 | [CH2]OC(C)=O + O=[C]c1cccc(S)c1 | 82.1
hydroxy: O=C(CO)c1cccc(S)c1 | O=[C]c1cccc(S)c1 + [CH2]O | 83.1
tert-butyl: CC(C)(C)CC(=O)c1cccc(S)c1 | [CH2]C(C)(C)C + O=[C]c1cccc(S)c1 | 84.0
methyl: CCC(=O)c1cccc(S)c1 | [CH2]C + O=[C]c1cccc(S)c1 | 84.4
H: CC(=O)c1cccc(S)c1 | [CH3] + O=[C]c1cccc(S)c1 | 85.2
methylsulfonyl: CS(=O)(=O)CC(=O)c1cccc(S)c1 | [CH2]S(C)(=O)=O + O=[C]c1cccc(S)c1 | 85.7
benzyl: O=C(CCc1ccccc1)c1cccc(S)c1 | O=[C]c1cccc(S)c1 + [CH2]Cc1ccccc1 | 85.9
hydroxymethyl: O=C(CCO)c1cccc(S)c1 | O=[C]c1cccc(S)c1 + [CH2]CO | 87.0

silyl: O=C([SiH3])CCC(=O)c1ccc(Cl)cc1 | O=C([SiH3])C[CH]C(=O)c1ccc(Cl)cc1 + [H] | 92.2
carboxy: O=C(O)C(=O)CCC(=O)c1ccc(Cl)cc1 | O=C(O)C(=O)C[CH]C(=O)c1ccc(Cl)cc1 + [H] | 93.0
H: O=CCCC(=O)c1ccc(Cl)cc1 | O=CC[CH]C(=O)c1ccc(Cl)cc1 + [H] | 93.1
difluoromethyl: O=C(CCC(=O)C(F)F)c1ccc(Cl)cc1 | O=C([CH]CC(=O)C(F)F)c1ccc(Cl)cc1 + [H] | 93.7
hydroxy: O=C(O)CCC(=O)c1ccc(Cl)cc1 | O=C(O)C[CH]C(=O)c1ccc(Cl)cc1 + [H] | 93.7
cyanomethyl: N#CCC(=O)CCC(=O)c1ccc(Cl)cc1 | N#CCC(=O)C[CH]C(=O)c1ccc(Cl)cc1 + [H] | 94.8

bromo: NC(CF)CBr | N[C](CF)CBr + [H] | 86.3
acetoxy: CC(=O)OCC(N)CF | CC(=O)OC[C](N)CF + [H] | 87.9
methylthio: CSCC(N)CF | CSC[C](N)CF + [H] | 88.2
tert-butyl: CC(C)(C)CC(N)CF | CC(C)(C)C[C](N)CF + [H] | 88.4
dimethylamino: CN(C)CC(N)CF | CN(C)C[C](N)CF + [H] | 88.5
acetamido: CC(=O)NCC(N)CF | CC(=O)NC[C](N)CF + [H] | 88.9
nitro: NC(CF)C[N+](=O)[O-] | N[C](CF)C[N+](=O)[O-] + [H] | 89.4
benzyl: NC(CF)CCc1ccccc1 | N[C](CF)CCc1ccccc1 + [H] | 89.4
fluoro: NC(CF)CF | N[C](CF)CF + [H] | 90.1
methoxy: COCC(N)CF | COC[C](N)CF + [H] | 90.5
aminomethyl: NCCC(N)CF | NCC[C](N)CF + [H] | 90.5
trifluoromethyl: NC(CF)CC(F)(F)F | N[C](CF)CC(F)(F)F + [H] | 90.6
cyclopropyl: NC(CF)CC1CC1 | N[C](CF)CC1CC1 + [H] | 90.9
phenyl: NC(CF)Cc1ccccc1 | N[C](CF)Cc1ccccc1 + [H] | 91.1
H: CC(N)CF | C[C](N)CF + [H] | 91.2
methoxycarbonyl: COC(=O)CC(N)CF | COC(=O)C[C](N)CF + [H] | 91.4
ethyl: CCCC(N)CF | CCC[C](N)CF + [H] | 91.4
carbamoyl: NC(=O)CC(N)CF | N[C](CF)CC(N)=O + [H] | 91.5
formyl: NC(CF)CC=O | N[C](CF)CC=O + [H] | 91.7
ethynyl: C#CCC(N)CF | C#CC[C](N)CF + [H] | 91.8